Computed effects of one substituent (isolated molecules, 298.15 K, ±0.02 eV)

Bond dissociation enthalpy

substituent	molecule	product	bond dissociation enthalpy (eV)
ethynyl	C#CCN(C)C(=O)CC=O	C#C[CH2] + C[N]C(=O)CC=O	3.370
phenyl	CN(Cc1ccccc1)C(=O)CC=O	C[N]C(=O)CC=O + [CH2]c1ccccc1	3.434
methylthio	CSCN(C)C(=O)CC=O	[CH2]SC + C[N]C(=O)CC=O	3.675
acetyl	CC(=O)CN(C)C(=O)CC=O	[CH2]C(C)=O + C[N]C(=O)CC=O	3.713
carboxy	CN(CC(=O)O)C(=O)CC=O	C[N]C(=O)CC=O + [CH2]C(=O)O	3.749
amino	CN(CN)C(=O)CC=O	C[N]C(=O)CC=O + [CH2]N	3.766
cyclopropyl	CN(CC1CC1)C(=O)CC=O	C[N]C(=O)CC=O + [CH2]C1CC1	3.839
acetamido	CC(=O)NCN(C)C(=O)CC=O	[CH2]NC(C)=O + C[N]C(=O)CC=O	3.844
carbamoyl	CN(CC(N)=O)C(=O)CC=O	C[N]C(=O)CC=O + [CH2]C(N)=O	3.865
H	CN(C)C(=O)CC=O	[CH3] + C[N]C(=O)CC=O	3.887
methyl	CCN(C)C(=O)CC=O	[CH2]C + C[N]C(=O)CC=O	3.927
trifluoromethyl	CN(CC(F)(F)F)C(=O)CC=O	C[N]C(=O)CC=O + [CH2]C(F)(F)F	3.946
ethyl	CCCN(C)C(=O)CC=O	[CH2]CC + C[N]C(=O)CC=O	3.951
tert-butyl	CN(CC(C)(C)C)C(=O)CC=O	C[N]C(=O)CC=O + [CH2]C(C)(C)C	3.964
methoxy	COCN(C)C(=O)CC=O	[CH2]OC + C[N]C(=O)CC=O	3.968
isopropyl	CC(C)CN(C)C(=O)CC=O	[CH2]C(C)C + C[N]C(=O)CC=O	3.978
bromo	CN(CBr)C(=O)CC=O	C[N]C(=O)CC=O + [CH2]Br	4.003
methoxymethyl	COCCN(C)C(=O)CC=O	[CH2]COC + C[N]C(=O)CC=O	4.008
benzyl	CN(CCc1ccccc1)C(=O)CC=O	C[N]C(=O)CC=O + [CH2]Cc1ccccc1	4.060
methylsulfonyl	CN(CS(C)(=O)=O)C(=O)CC=O	C[N]C(=O)CC=O + [CH2]S(C)(=O)=O	4.107

substituent	molecule	product	bond dissociation enthalpy (eV)
dimethylamino	C#CCOC(=O)c1cccc(N(C)C)c1	C#C[CH2] + CN(C)c1cccc(C([O])=O)c1	3.216
amino	C#CCOC(=O)c1cccc(N)c1	C#C[CH2] + Nc1cccc(C([O])=O)c1	3.224
tert-butyl	C#CCOC(=O)c1cccc(C(C)(C)C)c1	C#C[CH2] + CC(C)(C)c1cccc(C([O])=O)c1	3.226
isopropyl	C#CCOC(=O)c1cccc(C(C)C)c1	C#C[CH2] + CC(C)c1cccc(C([O])=O)c1	3.227
methyl	C#CCOC(=O)c1cccc(C)c1	C#C[CH2] + Cc1cccc(C([O])=O)c1	3.228
ethyl	C#CCOC(=O)c1cccc(CC)c1	C#C[CH2] + CCc1cccc(C([O])=O)c1	3.228
phenyl	C#CCOC(=O)c1cccc(-c2ccccc2)c1	C#C[CH2] + [O]C(=O)c1cccc(-c2ccccc2)c1	3.235
H	C#CCOC(=O)c1ccccc1	C#C[CH2] + [O]C(=O)c1ccccc1	3.236
vinyl	C#CCOC(=O)c1cccc(C=C)c1	C#C[CH2] + C=Cc1cccc(C([O])=O)c1	3.237
acetamido	C#CCOC(=O)c1cccc(NC(C)=O)c1	C#C[CH2] + CC(=O)Nc1cccc(C([O])=O)c1	3.246
hydroxy	C#CCOC(=O)c1cccc(O)c1	C#C[CH2] + [O]C(=O)c1cccc(O)c1	3.247
acetoxy	C#CCOC(=O)c1cccc(OC(C)=O)c1	C#C[CH2] + CC(=O)Oc1cccc(C([O])=O)c1	3.249
methoxycarbonyl	C#CCOC(=O)c1cccc(C(=O)OC)c1	C#C[CH2] + COC(=O)c1cccc(C([O])=O)c1	3.253
fluoro	C#CCOC(=O)c1cccc(F)c1	C#C[CH2] + [O]C(=O)c1cccc(F)c1	3.260
carbamoyl	C#CCOC(=O)c1cccc(C(N)=O)c1	C#C[CH2] + NC(=O)c1cccc(C([O])=O)c1	3.265
bromo	C#CCOC(=O)c1cccc(Br)c1	C#C[CH2] + [O]C(=O)c1cccc(Br)c1	3.265
trifluoromethyl	C#CCOC(=O)c1cccc(C(F)(F)F)c1	C#C[CH2] + [O]C(=O)c1cccc(C(F)(F)F)c1	3.278
methylsulfonyl	C#CCOC(=O)c1cccc(S(C)(=O)=O)c1	C#C[CH2] + CS(=O)(=O)c1cccc(C([O])=O)c1	3.286
cyano	C#CCOC(=O)c1cccc(C#N)c1	C#C[CH2] + N#Cc1cccc(C([O])=O)c1	3.293
nitro	C#CCOC(=O)c1cccc([N+](=O)[O-])c1	C#C[CH2] + [O]C(=O)c1cccc([N+](=O)[O-])c1	3.297

Deprotonation enthalpy

substituent	molecule	product	deprotonation enthalpy (eV)
nitro	CCC(=O)N(C)C[N+](=O)[O-]	CCC(=O)N(C)[CH-][N+](=O)[O-]	14.962
formyl	CCC(=O)N(C)CC=O	CCC(=O)N(C)[CH-]C=O	15.107
acetyl	CCC(=O)N(C)CC(C)=O	CCC(=O)N(C)[CH-]C(C)=O	15.252
carboxy	CCC(=O)N(C)CC(=O)O	CCC(=O)N(C)[CH-]C(=O)O	15.342
methylsulfonyl	CCC(=O)N(C)CS(C)(=O)=O	CCC(=O)N(C)[CH-]S(C)(=O)=O	15.472
cyano	CCC(=O)N(C)CC#N	CCC(=O)N(C)[CH-]C#N	15.511
methoxycarbonyl	CCC(=O)N(C)CC(=O)OC	CCC(=O)N(C)[CH-]C(=O)OC	15.548
carbamoyl	CCC(=O)N(C)CC(N)=O	CCC(=O)N(C)[CH-]C(N)=O	15.696